**Geometry, calculated (gas phase, Å, at the energy minimum)**

CC[C@H](CO)c1cnc(O)n1C(F)(F)F, C8H11F3N2O2

Rotational constants (GHz): 0.809, 0.479, 0.425

26
CC[C@H](CO)c1cnc(O)n1C(F)(F)F
N -0.2509 -2.5687 0.9361
N -1.2171 -1.0428 -0.3627
C -1.2016 -2.3419 0.0921
H 1.9478 2.3128 0.0544
H -0.1366 2.9328 1.0371
C 2.4162 0.5967 -1.1569
C -0.4157 1.8898 1.1786
O -2.1054 -3.2289 -0.3286
C 0.4304 -1.3615 1.0403
H 3.4913 0.7678 -1.1471
F -3.0046 -1.2736 -1.7224
C 0.2344 1.0442 0.0755
C -2.0155 -0.4738 -1.3854
H -1.8808 -4.0530 0.1174
H -0.1628 1.3991 -0.8782
H -1.5039 1.8154 1.1130
H 2.2484 -0.4796 -1.1733
O 0.0371 1.5388 2.4713
H 1.2967 -1.2690 1.6714
C -0.1193 -0.4005 0.2539
H 2.0193 1.0112 -2.0843
C 1.7524 1.2386 0.0522
F -1.2911 -0.2182 -2.4768
F -2.5320 0.6877 -0.9823
H 2.1806 0.8515 0.9768
H -0.2173 0.6250 2.6280

CC[C@](COC)(C[C@@H](NP(C)C)C(C)(C)C)c1nncs1, C15H30N3OPS

Rotational constants (GHz): 0.300, 0.232, 0.190

51
CC[C@](COC)(C[C@@H](NP(C)C)C(C)(C)C)c1nncs1
H 2.2170 2.6306 -2.8853
H 2.4017 2.6619 1.0373
H 2.3955 4.0016 -1.7918
C -1.2911 -1.9669 2.1595
H -4.2838 1.0220 0.8715
H -0.8693 -2.0168 -0.2988
C 1.7194 -1.8798 -2.2363
H 1.5396 4.1580 0.6405
H -2.6067 -0.9588 3.5655
H -0.0105 0.8199 -3.4931
C 1.4345 3.0771 0.7424
C 0.7870 0.0756 -3.4433
C -0.7124 -0.7495 1.3972
H 1.9763 0.3750 -0.3017
H -1.6033 -1.2112 -2.9173
C 2.3226 2.9141 -1.8410
H 1.5271 -2.7358 -1.5900
H -4.4991 0.1335 -0.6543
N 1.0840 0.7283 -0.6171
H -1.3681 1.1767 0.6646
O -2.7808 -0.2938 0.3205
H 0.8789 -0.3930 -4.4240
H -0.8969 -2.6742 -2.2279
H -1.0105 -1.3092 4.2166
C -0.6972 -1.8180 -2.8700
C -1.7993 0.2937 1.1490
H -0.5131 -2.7346 2.1970
C -3.7778 0.6426 -0.0215
H 0.7674 -1.8478 0.2868
H 2.0182 -2.2646 -3.2124
C 0.1228 -0.2774 -1.0468
H 3.1556 0.5086 4.1414
C 0.4908 -0.9840 -2.3841
H -2.1838 -2.6063 4.0081
H 0.7105 2.8713 1.5268
H 1.7200 0.5910 -3.2288
H -2.2395 0.6256 2.0925
C 0.3509 -0.1238 2.2554
H -0.4959 -2.2011 -3.8713
H 3.2471 2.4890 -1.4438
C -1.7985 -1.6883 3.5665
H -3.3490 1.4895 -0.5657
H -2.1011 -2.3628 1.5466
N 1.2497 1.2661 3.7565
S 1.9082 -0.8524 2.5006
P 0.8605 2.3881 -0.8546
H -0.8059 0.2635 -1.2467
C -0.1483 -1.2891 0.0680
H 2.5680 -1.3239 -1.8318
C 2.2211 0.4195 3.6112
N 0.1675 0.9406 2.9774

CC[C@H](C[P@](C)[C@H]1CC[C@H](CCO)N1)C(=O)O, C12H24NO3P

Rotational constants (GHz): 0.477, 0.312, 0.260

41
CC[C@H](C[P@](C)[C@H]1CC[C@H](CCO)N1)C(=O)O
H 4.7023 0.6773 -2.1988
H -0.1395 -0.9167 1.0219
H 1.6235 -0.2578 -0.3138
H 2.2224 0.8492 2.7966
H -0.0089 -3.1938 0.1389
H 0.4449 -1.5807 -1.5872
H 0.5383 2.5753 -0.6470
C -1.7391 -1.7728 2.1383
H -2.3883 2.1276 -0.7822
H -0.8888 -2.4198 -2.3488
O -2.6602 0.4455 2.6226
C 4.0340 0.4155 -1.3804
C -0.8465 -2.5620 -0.1546
H 3.8601 -0.6608 -1.4233
C 0.3777 1.5000 -0.5283
H -2.7418 -2.1748 1.9621
C -1.8205 -0.5921 3.0945
H -0.8078 -0.2145 3.2788
H -1.6140 3.1769 -1.9908
C -1.0946 -1.4100 0.8140
N -1.9253 -0.4591 0.0469
H 2.2379 0.9759 -2.4337
O 1.8825 0.4578 1.9813
C -1.4739 -0.5467 -1.3612
C 2.7233 1.1824 -1.4792
C -0.6110 -1.8315 -1.4768
O 2.9687 2.2418 1.1754
H -2.4036 0.6129 1.7056
H 2.9134 2.2560 -1.4376
H -2.2353 -0.9110 4.0494
H -1.1492 -2.5637 2.6077
H 4.5500 0.6395 -0.4470
P -0.6060 0.9702 -2.0030
H -1.7434 -3.1848 -0.2079
H -2.3551 -0.6319 -2.0012
H -2.7681 1.9501 -2.5104
H -2.8824 -0.7936 0.0937
H -0.2396 1.3609 0.3634
C -1.9787 2.1700 -1.7923
C 1.7508 0.8255 -0.3623
C 2.2917 1.2679 0.9766

CC[C@H](C[P@@](C)[C@H]1CC[C@H](CCO)N1)C(=O)O, C12H24NO3P

Rotational constants (GHz): 0.741, 0.205, 0.196

41
CC[C@H](C[P@@](C)[C@H]1CC[C@H](CCO)N1)C(=O)O
C -2.2327 0.3792 1.5712
H 1.0218 -3.0216 -0.4452
H -0.1924 -3.5120 0.7407
O -0.7834 1.7692 2.9131
H 1.7928 2.8586 -0.7797
H -2.0255 -1.7581 1.6465
C -1.7628 -0.9461 0.9634
H -4.5071 -0.7564 0.2630
C 1.4454 1.9527 -1.2745
O -1.4545 -0.2025 3.7350
C 4.6168 -0.3250 -1.6656
C -4.6405 0.2030 0.7596
H -2.2927 -1.1255 0.0242
C 2.4027 0.7764 -1.1166
H 4.8891 -0.3147 -0.6036
H -3.8805 -0.4662 2.6667
C 0.1500 1.4075 -0.6675
H -0.5181 -0.4724 -1.6105
O 4.0764 -1.5811 -2.0296
H 4.1864 1.7704 -1.7349
P 0.0621 -1.1014 0.6713
H -5.6829 0.2731 1.0655
H -0.7417 1.8358 -1.1232
C -3.7174 0.3496 1.9608
H -0.7044 -2.8831 -0.8384
N 1.5809 -0.4030 -1.4510
H 1.5050 -0.4373 -2.4633
H -0.8881 0.1083 4.4525
H 1.3213 2.1687 -2.3389
H 5.5333 -0.2062 -2.2412
H -4.4537 0.9899 0.0279
C 3.6697 0.8315 -1.9479
C 0.2344 -0.1274 -0.8964
H 3.1909 -1.6190 -1.6433
H -2.0789 1.1899 0.8595
H 0.1210 1.6393 0.3983
H -3.9559 1.2767 2.4866
H 3.4093 0.8383 -3.0111
H 2.6722 0.6847 -0.0584
C 0.0378 -2.7908 -0.0426
C -1.4059 0.7471 2.7778

CC[C@H](C[P@@](C)[C@H]1CC[C@@H](CCO)N1)C(=O)O, C12H24NO3P

Rotational constants (GHz): 0.475, 0.357, 0.264

41
CC[C@H](C[P@@](C)[C@H]1CC[C@@H](CCO)N1)C(=O)O
O 1.3406 2.7222 1.7808
H -1.1042 -1.9334 -0.7013
C 0.8914 3.4555 -0.4729
H 0.2219 -2.6191 -2.7169
C 1.1286 -2.8403 -2.1516
H -0.0387 0.1021 -3.3812
C 0.9839 2.2181 -1.3579
O 0.6419 -2.1338 2.6957
C -0.3182 -1.9388 0.0589
H 0.2825 4.1995 -0.9940
H -0.9715 -0.3066 -1.9554
H 1.2558 -2.0144 3.4319
H -0.5222 0.1034 0.6804
C -0.3344 1.7801 -1.9954
C -2.4870 -2.3230 2.2533
C 1.1864 -0.0852 -1.5917
H -3.5298 -2.2978 2.5650
H 1.9945 -0.0910 -2.3422
C -0.1289 0.2836 -2.3120
P 1.3450 -1.7117 -0.7179
H -1.8797 -2.5517 3.1270
H -1.1440 1.9111 -1.2756
H 1.0975 1.8424 2.0896
H -2.7466 -0.7841 0.7769
H 1.7003 2.4194 -2.1710
N 1.3526 1.0056 -0.6327
H -2.3733 -3.1426 1.5451
H 1.9897 -2.7577 -2.8138
H -0.5734 2.3710 -2.8781
H -0.3079 -2.9352 0.5037
H -0.0542 4.1426 1.3248
O 0.7402 0.0883 2.8279
H 1.0785 -3.8682 -1.7952
C 0.3144 -0.8994 2.2765
C -2.0972 -0.9893 1.6308
H -0.5112 2.5025 0.8734
H 2.2805 1.0457 -0.2309
C 0.3268 3.2036 0.9166
H 1.8809 3.8953 -0.3364
H -2.2627 -0.1828 2.3482
C -0.6488 -0.8861 1.1173

CC[C@H](CSc1ccc2cnccc2c1Cl)c1cccnn1, C17H16ClN3S

Rotational constants (GHz): 0.408, 0.212, 0.171

38
CC[C@H](CSc1ccc2cnccc2c1Cl)c1cccnn1
H -0.5983 3.6139 -1.1568
H -1.9940 -3.0355 3.2197
H 1.9554 -3.9051 3.9400
H 0.4781 3.5828 -3.8855
C 0.7174 -1.1277 2.4429
H 1.2547 4.0289 -2.3654
H 0.6152 -2.7435 -0.7860
C 1.2562 3.3002 -3.1754
C 1.0366 0.1006 1.8049
C -1.4533 -2.2211 -1.0971
C 0.0544 0.9208 1.2874
H 2.2166 3.3806 -3.6811
C -0.0835 -1.9710 -1.0733
H -2.0790 1.1844 1.0476
C 1.0379 1.8848 -2.6581
S 0.4989 2.4394 0.5100
C -1.6456 -0.6465 2.0214
C -0.6424 -1.5009 2.5345
C 1.2410 -3.2034 3.5321
C -0.6562 0.2275 -1.7507
C -0.3593 1.6700 -2.0831
C -1.3057 0.5354 1.4289
C -0.9526 -2.7411 3.1427
H 2.7231 -1.7938 2.9343
H 1.3753 -0.4291 -1.4112
Cl 2.7026 0.5321 1.6430
C 0.3308 -0.7047 -1.4176
N -0.0623 -3.5764 3.6255
H 1.7897 1.6607 -1.8993
H -1.8549 -3.1911 -0.8386
N -1.9557 -0.0816 -1.7565
H 1.1834 1.1720 -3.4728
H -1.6873 2.3924 -0.5350
C -0.6681 2.5643 -0.8719
H -2.6845 -0.9366 2.1034
C 1.6703 -2.0280 2.9712
N -2.3597 -1.3077 -1.4325
H -1.0952 1.9539 -2.8415